Calculated forces (nN, ±0.014) and positions (pm), distorted molecules. Atoms in the order of the SMILES, hydrogens last

C=CO[C@H](/C=C/Br)OC(F)(F)F

Energy above the relaxed shape: 1369 zJ

18
forces, positions
C 2.054 -2.897 12.799 -157.1 28.2 269.0
C 1.550 -0.502 -13.471 -130.9 12.0 148.0
O -3.856 0.719 1.470 0.9 -20.9 94.0
C 1.203 -1.031 6.601 10.5 -24.3 -44.7
C -10.804 8.742 -22.002 146.1 -84.3 -65.2
C 9.357 -6.904 9.672 211.1 -136.8 18.3
Br 5.637 -2.439 -1.318 369.4 -203.3 -22.8
O 5.555 -6.148 10.666 15.4 125.3 -81.1
C -6.586 16.155 -23.139 -60.7 121.6 -167.8
F -4.139 -1.089 6.028 11.7 78.9 -313.1
F -2.061 -4.056 1.070 -31.4 283.4 -213.2
F 6.012 -3.358 1.960 -202.6 130.2 -183.0
H -4.285 1.984 -4.842 -71.2 -2.3 361.6
H 0.490 1.288 0.348 -262.1 18.0 296.0
H 2.990 -0.968 3.260 -211.9 30.1 61.4
H 1.821 0.038 -0.657 -85.7 -65.9 -84.3
H -2.617 0.706 5.559 191.1 -87.0 -184.2
H -2.324 -0.241 5.992 198.6 -155.9 114.9

Bond to hydrogen, length, relaxed length, force on H away from its neighbour:
C1–H13 129.9 107.9 -6.749
C1–H14 108.9 107.7 -0.507
C2–H15 120.0 108.3 -4.519
C4–H16 112.0 109.4 -1.345
C5–H17 127.3 108.0 -6.139
C6–H18 99.3 107.7 6.170

OB(O)/C=C\c1cccc(B(O)O)c1

Energy above the relaxed shape: 40 zJ

24
forces, positions
O -1.871 -0.531 1.543 -241.9 -338.4 -1.8
B 1.300 -0.904 -1.391 -183.9 -222.7 -38.4
O -0.328 3.420 0.743 -228.0 -108.8 14.6
C 2.211 1.853 -1.551 -73.5 -233.7 -147.1
C -2.207 -0.438 3.184 22.8 -143.2 -185.2
C -0.647 -1.223 -0.244 53.9 -15.5 -114.4
C 0.735 1.716 1.103 84.7 96.7 -190.5
C -0.437 -1.336 -0.914 112.2 219.6 -124.9
C -0.159 -0.680 -0.073 104.5 226.7 13.0
C 0.926 0.319 -1.154 72.3 114.6 91.6
B -1.163 -0.436 0.553 69.7 123.6 246.2
O -2.315 -2.581 -0.951 -15.8 48.2 318.8
O 0.802 0.706 0.015 142.5 207.3 322.6
C 0.055 0.805 -0.225 50.7 -6.6 25.8
H 1.071 -0.510 -0.926 -314.2 -320.3 61.9
H -0.696 -1.412 0.456 -182.4 -28.3 -17.6
H -0.056 -0.513 -0.003 -77.9 -320.4 -211.2
H 0.777 -0.497 -1.600 86.4 -163.4 -266.7
H -0.065 0.104 0.036 90.4 88.5 -298.2
H -0.059 -0.148 -0.208 138.4 308.5 -180.6
H 0.112 0.665 0.380 123.8 320.8 60.2
H 1.767 1.841 1.416 -75.5 -11.1 265.3
H 0.289 0.242 -0.036 205.8 257.2 271.5
H -0.044 -0.457 -0.150 32.8 -94.4 85.6

Bond to hydrogen, length, relaxed length, force on H away from its neighbour:
O1–H15 98.0 96.0 -1.486
O3–H16 98.0 95.9 -1.634
C4–H17 107.9 108.5 0.416
C5–H18 105.3 108.6 1.802
C7–H19 108.2 108.3 -0.047
C8–H20 108.1 108.0 -0.029
C9–H21 107.0 108.4 0.772
O12–H22 99.7 95.8 -2.913
O13–H23 95.4 95.7 0.337
C14–H24 107.7 108.3 0.297

C(=C/C=C/[C@H]1CO1)/C=C/c1ccccc1

Energy above the relaxed shape: 281 zJ

29
forces, positions
C 3.091 2.129 0.094 -167.5 -58.2 99.6
C 1.676 -2.704 -4.070 -143.6 15.6 213.4
C 1.179 3.216 2.935 -21.5 81.7 242.6
C -6.217 -4.314 -2.569 4.1 147.6 363.7
C 6.347 4.109 0.489 115.2 224.9 391.7
C -1.039 -3.992 -0.869 118.7 345.7 484.5
O -0.807 0.863 -0.948 176.6 218.5 524.2
C 3.677 7.063 7.370 -81.7 -66.2 -20.2
C -3.578 -5.925 -6.137 -117.6 -123.3 -127.7
C -2.915 1.401 4.201 -44.7 -140.3 -254.7
C 5.228 3.407 -0.106 67.5 -70.3 -276.8
C 2.771 3.488 2.431 139.0 -85.2 -393.7
C -0.374 -4.755 -8.331 99.7 -168.3 -488.6
C -5.384 -0.563 2.349 -14.3 -242.4 -471.4
C 6.001 -1.515 -6.791 -96.0 -220.1 -349.9
H -2.215 -1.234 -0.013 -256.6 -112.0 92.9
H -2.618 0.205 3.108 -213.9 1.3 286.4
H 0.486 0.062 0.443 48.0 90.4 160.0
H 0.785 -0.065 -0.793 -74.0 141.0 442.1
H -0.685 0.197 1.275 190.2 225.4 309.1
H 0.415 0.574 -0.156 188.3 424.8 467.1
H 0.248 0.519 0.155 24.6 365.3 534.4
H -2.370 -2.505 -0.253 11.4 3.5 -17.0
H 1.033 1.062 0.134 -211.1 -184.8 -125.8
H -1.130 -1.080 -0.369 112.1 2.2 -205.8
H 0.105 0.495 0.626 229.5 -30.0 -413.6
H -1.110 0.876 3.867 152.1 -183.3 -593.1
H 1.199 1.083 1.171 -58.3 -309.9 -548.9
H -3.803 -2.100 0.759 -177.3 -279.8 -337.3

Bond to hydrogen, length, relaxed length, force on H away from its neighbour:
C1–H16 104.3 108.5 2.530
C2–H17 102.4 108.4 3.986
C3–H18 108.3 108.3 -0.021
C4–H19 110.9 108.5 -1.110
C5–H20 111.6 108.5 -1.404
C6–H21 106.8 108.2 0.721
C6–H22 108.3 108.4 -0.050
C8–H23 116.3 108.2 -3.404
C9–H24 111.9 108.6 -1.444
C11–H25 110.8 108.1 -1.397
C12–H26 107.9 108.1 0.226
C13–H27 117.9 108.1 -4.034
C14–H28 111.8 108.0 -1.938
C15–H29 101.6 108.1 4.369

FC(F)(F)c1ccc(/C=C/C=C\[SiH3])cc1

Energy above the relaxed shape: 302 zJ

26
forces, positions
F -1.843 0.448 0.582 477.2 -84.0 -285.7
C 7.796 -2.131 1.079 338.3 -85.3 -314.5
F -1.696 -3.614 -0.583 323.0 -203.5 -365.4
F -1.365 4.828 -4.706 324.8 -3.7 -408.9
C -0.505 0.205 7.153 260.6 -54.4 -200.1
C -1.331 0.560 -1.490 314.5 -51.4 -67.3
C 1.626 -0.920 -6.547 229.4 -22.5 42.0
C -8.699 0.112 -0.269 99.0 -1.6 21.7
C 6.197 0.719 -1.703 1.2 19.2 141.3
C 2.368 0.714 10.036 -128.6 41.5 134.1
C 6.402 0.237 3.549 -207.3 64.6 256.7
C -1.405 -0.405 -0.063 -336.7 79.5 274.4
Si -3.828 0.787 -1.180 -456.8 64.1 140.3
C -1.082 -0.116 1.831 41.6 -8.7 -110.0
C -2.220 0.654 -1.446 125.4 -34.0 -216.0
H 0.151 -0.180 -0.147 420.1 -64.8 -51.0
H 2.855 0.239 5.925 262.8 -12.6 134.9
H -1.543 -0.371 -0.841 60.0 32.6 235.3
H -5.236 -0.939 -9.408 -184.0 31.3 57.4
H -1.970 -0.226 -2.946 -139.6 70.8 352.8
H -0.228 0.279 0.423 -371.6 88.4 375.6
H -0.043 -0.269 0.659 -405.4 111.7 7.6
H 1.753 -1.078 -0.596 -582.8 150.1 176.9
H 0.536 0.692 0.110 -510.0 -76.0 123.0
H 2.993 0.077 0.333 -71.2 -0.6 -125.2
H 0.316 -0.303 0.243 82.0 -32.8 -315.9

Bond to hydrogen, length, relaxed length, force on H away from its neighbour:
C6–H16 107.7 107.9 0.148
C7–H17 99.2 108.1 6.533
C9–H18 111.7 108.5 -1.565
C10–H19 95.2 108.2 10.731
C11–H20 117.7 108.7 -3.550
C12–H21 107.4 108.6 0.496
Si13–H22 150.1 147.7 -0.683
Si13–H23 156.9 147.4 -2.138
Si13–H24 150.9 147.8 -0.844
C14–H25 114.1 108.0 -2.998
C15–H26 108.9 108.1 -0.352

CC#C/C=C/[C@H]1C[C@H]1C#CC

Energy above the relaxed shape: 76 zJ

23
forces, positions
C -3.084 0.610 -0.155 -399.8 -175.5 160.1
C 5.359 1.490 -0.399 -261.2 -151.9 136.6
C -2.696 -0.817 0.081 -141.4 -126.0 122.4
C -3.575 -4.520 -0.403 0.4 -105.4 102.1
C 4.274 4.474 -0.025 59.3 4.6 133.7
C -3.322 -2.571 -4.938 205.4 35.1 113.2
C 2.789 2.318 2.272 282.6 -45.3 10.9
C -0.246 0.795 0.656 253.5 99.4 -19.4
C -2.837 0.518 -2.604 157.8 131.7 -121.5
C 3.479 -0.561 3.223 72.7 155.6 -207.3
C -0.570 -1.404 -0.564 -21.9 188.9 -310.2
H 0.353 -0.204 -0.753 -425.8 -172.0 267.4
H 1.150 -1.278 0.680 -464.7 -97.9 109.8
H -0.232 0.267 0.287 -427.3 -273.3 119.3
H 0.283 -0.007 -0.240 54.2 -192.0 66.7
H -0.948 0.895 0.708 2.7 87.5 167.8
H 2.443 1.305 3.589 253.5 69.9 195.4
H -0.463 0.008 -0.196 386.0 -68.5 36.1
H -1.492 -1.624 -1.144 235.9 -115.6 -49.8
H -0.325 -1.053 0.114 331.8 175.9 -9.5
H 0.445 -0.022 -0.506 0.3 137.5 -402.6
H 0.246 1.661 -0.208 -30.1 292.8 -329.2
H -1.034 -0.283 0.525 -119.8 154.6 -283.6

Bond to hydrogen, length, relaxed length, force on H away from its neighbour:
C1–H12 110.5 108.9 -0.821
C1–H13 113.0 108.8 -1.841
C1–H14 109.5 108.8 -0.287
C4–H15 107.9 108.3 0.225
C5–H16 106.0 108.4 1.434
C6–H17 101.4 108.3 4.516
C7–H18 108.9 107.9 -0.487
C7–H19 104.0 107.9 2.436
C8–H20 109.9 108.1 -0.954
C11–H21 108.0 108.9 0.535
C11–H22 105.9 108.8 1.647
C11–H23 107.1 108.8 1.166

C=C/C=C/C=C/[Si](C)(C)C

Energy above the relaxed shape: 295 zJ

26
forces, positions
C -4.292 -3.921 2.541 -255.0 216.8 -443.3
C 7.914 5.512 -0.855 -155.5 200.3 -361.2
C 2.525 -0.015 0.053 -142.8 121.8 -243.3
C -4.690 -2.927 1.656 -25.8 112.9 -170.9
C 2.328 2.797 -0.366 -20.0 21.9 -53.4
C -1.442 -0.623 -0.420 90.1 21.1 28.8
Si -2.974 -2.910 -0.838 97.5 -86.3 179.2
C -1.448 2.979 -8.873 -39.6 -42.1 301.8
C 7.367 6.083 -5.099 62.2 -275.7 126.1
C 3.810 -4.477 0.012 258.8 -68.2 258.4
H 0.244 2.321 -2.997 -258.1 273.7 -527.9
H -0.323 0.380 -0.844 -343.0 158.0 -415.9
H -2.836 -2.880 1.393 -61.7 270.5 -389.4
H -0.245 -0.912 1.140 -230.1 62.2 -226.3
H 1.327 1.204 -1.086 59.3 173.0 -183.8
H 0.416 -0.441 0.068 -112.3 -30.3 -29.9
H -0.920 -0.085 -0.740 180.0 81.6 10.1
H 1.684 -0.261 1.254 -140.0 -48.8 249.7
H -0.005 -4.957 6.705 -32.3 -97.1 382.2
H 0.176 2.438 0.695 -27.2 58.6 329.1
H 0.225 -3.980 5.277 76.4 -331.3 207.4
H -3.781 0.925 2.201 153.4 -304.7 51.9
H -2.963 -0.702 -1.645 -30.7 -282.3 82.0
H 0.363 2.465 0.778 281.7 27.9 292.9
H -0.492 1.133 -1.162 270.8 -138.5 345.9
H -1.970 0.852 1.157 345.1 -100.3 189.7

Bond to hydrogen, length, relaxed length, force on H away from its neighbour:
C1–H11 102.0 108.0 3.773
C1–H12 109.3 108.2 -0.156
C2–H13 120.5 108.4 -4.211
C3–H14 107.1 108.5 0.888
C4–H15 105.0 108.6 1.898
C5–H16 108.6 108.8 -0.127
C6–H17 110.0 109.0 -0.673
C8–H18 113.3 109.2 -2.053
C8–H19 97.7 109.1 8.309
C8–H20 105.1 109.0 2.538
C9–H21 99.5 109.1 6.567
C9–H22 121.1 109.0 -4.418
C9–H23 103.0 109.0 3.420
C10–H24 104.6 109.1 2.600
C10–H25 112.9 109.0 -1.659
C10–H26 114.9 109.1 -2.410